Bond strengths (computed, isolated molecules, 298.15 K, ±2 kJ/mol):

Cc1ccc2cccc(CO)c2c1

| bond | radicals formed | bond dissociation enthalpy (kJ/mol) |
| --- | --- | --- |
| C-H | Cc1ccc2[c]ccc(CO)c2c1 + [H] | 472.9 |
| C-H | Cc1ccc2c[c]cc(CO)c2c1 + [H] | 472.2 |
| C-H | Cc1c[c]c2cccc(CO)c2c1 + [H] | 472.1 |
| C-H | Cc1[c]c2c(CO)cccc2cc1 + [H] | 472.0 |
| C-H | Cc1ccc2cc[c]c(CO)c2c1 + [H] | 471.0 |
| C-H | Cc1[c]cc2cccc(CO)c2c1 + [H] | 470.8 |
| O-H | Cc1ccc2cccc(C[O])c2c1 + [H] | 441.3 |
| C-C | [CH3] + OCc1cccc2cc[c]cc12 | 433.4 |
| C-C | Cc1ccc2ccc[c]c2c1 + [CH2]O | 416.2 |
| C-H | [CH2]c1ccc2cccc(CO)c2c1 + [H] | 371.6 |
| C-H | Cc1ccc2cccc([CH]O)c2c1 + [H] | 347.6 |
| C-O | [CH2]c1cccc2ccc(C)cc12 + [OH] | 337.2 |

Cc1ccc2cccc(Cl)c2c1

| bond | radicals formed | bond dissociation enthalpy (kJ/mol) |
| --- | --- | --- |
| C-H | Cc1ccc2cc[c]c(Cl)c2c1 + [H] | 478.3 |
| C-H | Cc1ccc2[c]ccc(Cl)c2c1 + [H] | 475.2 |
| C-H | Cc1[c]c2c(Cl)cccc2cc1 + [H] | 474.8 |
| C-H | Cc1ccc2c[c]cc(Cl)c2c1 + [H] | 473.1 |
| C-H | Cc1c[c]c2cccc(Cl)c2c1 + [H] | 473.0 |
| C-H | Cc1[c]cc2cccc(Cl)c2c1 + [H] | 471.7 |
| C-C | [CH3] + Clc1cccc2cc[c]cc12 | 434.9 |
| C-Cl | Cc1ccc2ccc[c]c2c1 + [Cl] | 407.0 |
| C-H | [CH2]c1ccc2cccc(Cl)c2c1 + [H] | 371.9 |

Cc1ccc2cccc(F)c2c1

| bond | radicals formed | bond dissociation enthalpy (kJ/mol) |
| --- | --- | --- |
| C-F | Cc1ccc2ccc[c]c2c1 + [F] | 530.0 |
| C-H | Cc1ccc2cc[c]c(F)c2c1 + [H] | 482.7 |
| C-H | Cc1[c]c2c(F)cccc2cc1 + [H] | 477.3 |
| C-H | Cc1ccc2[c]ccc(F)c2c1 + [H] | 476.4 |
| C-H | Cc1c[c]c2cccc(F)c2c1 + [H] | 473.4 |
| C-H | Cc1ccc2c[c]cc(F)c2c1 + [H] | 473.3 |
| C-H | Cc1[c]cc2cccc(F)c2c1 + [H] | 471.2 |
| C-C | [CH3] + Fc1cccc2cc[c]cc12 | 435.0 |
| C-H | [CH2]c1ccc2cccc(F)c2c1 + [H] | 372.0 |

Cc1ccc2cccc(N(C)C)c2c1

| bond | radicals formed | bond dissociation enthalpy (kJ/mol) |
| --- | --- | --- |
| C-H | Cc1ccc2[c]ccc(N(C)C)c2c1 + [H] | 474.8 |
| C-H | Cc1c[c]c2cccc(N(C)C)c2c1 + [H] | 472.0 |
| C-H | Cc1[c]cc2cccc(N(C)C)c2c1 + [H] | 470.7 |
| C-H | Cc1ccc2c[c]cc(N(C)C)c2c1 + [H] | 469.7 |
| C-H | Cc1[c]c2c(N(C)C)cccc2cc1 + [H] | 469.4 |
| C-H | Cc1ccc2cc[c]c(N(C)C)c2c1 + [H] | 469.4 |
| C-C | [CH3] + CN(C)c1cccc2cc[c]cc12 | 432.5 |
| C-N | Cc1ccc2ccc[c]c2c1 + C[N]C | 391.7 |
| C-H | [CH2]N(C)c1cccc2ccc(C)cc12 + [H] | 383.9 |
| C-H | [CH2]c1ccc2cccc(N(C)C)c2c1 + [H] | 370.5 |
| C-N | C[N]c1cccc2ccc(C)cc12 + [CH3] | 275.0 |